# Calculated geometry (gas phase, Å, at the energy minimum)

## CC(C)(c1ncn[nH]1)[Si](C)(C)CNC(F)F, C9H18F2N4Si

34
CC(C)(c1ncn[nH]1)[Si](C)(C)CNC(F)F C9H18F2N4Si
H 2.26 -0.96 0.24
C -1.74 1.30 0.19
C -0.67 0.94 2.43
N 0.36 -0.83 -2.26
H 1.56 2.28 2.26
H -2.61 0.69 0.44
H -1.63 -1.09 -1.52
F -1.14 -0.30 -3.96
H -0.78 1.99 2.70
H 0.58 0.15 -2.06
H -1.95 2.33 0.50
H 2.82 2.74 -1.53
Si -0.20 -1.06 0.49
C 2.23 2.44 -0.69
H -0.18 -2.04 -3.85
H 1.74 -2.57 0.71
C 1.57 -1.51 0.88
H 1.82 -1.29 1.92
N 1.58 2.19 1.26
C -0.49 0.78 0.92
N 2.57 2.77 0.55
C 0.70 1.56 0.46
F 0.98 -0.51 -4.40
C 0.01 -1.00 -3.60
H -0.58 -2.49 -1.43
H -1.60 1.30 -0.89
H -2.43 -1.78 1.34
H -1.18 -2.04 2.56
N 1.10 1.70 -0.80
C -1.39 -2.09 1.49
C -0.59 -1.40 -1.32
H -1.32 -3.14 1.19
H 0.16 0.52 3.00
H -1.58 0.43 2.76

Rotational constants (GHz): 0.567, 0.369, 0.280

## Clc1ccc(/C=C/C=N/c2ccccc2)cc1, C15H12ClN

29
Clc1ccc(/C=C/C=N/c2ccccc2)cc1 C15H12ClN
C 1.58 -3.17 1.97
H 2.46 -4.83 3.02
H -3.06 0.77 -1.17
H -1.72 4.15 -4.52
C -3.27 2.80 -3.88
H -0.17 3.52 -2.69
H 2.25 0.09 2.62
H -0.98 -0.28 -1.07
C 3.16 -2.95 3.75
H 1.01 0.88 1.03
N -0.57 1.75 -0.84
C 1.51 -1.78 1.84
C -1.14 3.05 -2.78
H -3.95 3.08 -4.67
C 2.29 -0.99 2.70
C -2.01 3.40 -3.80
C 0.47 0.09 0.51
H -4.62 1.40 -2.98
H 3.71 -0.95 4.31
H 0.06 -1.94 0.24
C -1.50 2.07 -1.85
C -3.64 1.85 -2.94
Cl 4.19 -3.68 4.94
C -2.76 1.49 -1.92
C 3.11 -1.57 3.65
C 0.63 -1.21 0.81
H 0.99 -3.79 1.32
C -0.43 0.51 -0.54
C 2.40 -3.76 2.92

Rotational constants (GHz): 2.469, 0.102, 0.099

## Clc1ccc(/C=C/C=N\c2ccccc2)cc1, C15H12ClN

29
Clc1ccc(/C=C/C=N\c2ccccc2)cc1 C15H12ClN
C 0.76 0.66 -1.67
C -0.33 0.11 -1.12
H 3.71 0.57 1.93
H 1.52 0.11 0.91
C -2.83 -0.91 -0.14
H -1.48 0.20 -2.95
H 2.90 1.77 -2.79
H -3.09 -2.98 -0.59
C -2.84 0.07 0.85
H -3.47 -1.90 3.55
C -1.54 -0.08 -1.90
C 2.05 0.91 -1.02
C 4.31 1.77 -1.19
C 4.53 1.43 0.14
N -2.66 -0.56 -1.50
C -3.07 -2.24 0.19
C 3.52 0.83 0.90
C 3.07 1.51 -1.75
C -3.29 -2.59 1.52
H -3.46 -3.63 1.77
H 0.70 0.97 -2.71
Cl 6.06 1.74 0.87
H 5.10 2.23 -1.76
C -3.07 -0.29 2.18
C 2.29 0.57 0.32
H -2.68 1.11 0.58
H -3.09 0.48 2.94
H -0.34 -0.22 -0.09
C -3.29 -1.62 2.52

Rotational constants (GHz): 0.947, 0.151, 0.135

## Clc1ccc(/C=C\C=N\c2ccccc2)cc1, C15H12ClN

29
Clc1ccc(/C=C\C=N\c2ccccc2)cc1 C15H12ClN
C -2.04 0.95 -1.74
C -2.12 3.18 -0.67
C -2.08 4.02 0.43
H 4.23 -1.06 0.89
C 3.46 -1.75 0.58
H 2.38 -0.26 -0.52
H -1.76 1.68 2.86
C -2.00 1.79 -0.54
H 4.34 -3.44 1.57
C -1.94 3.46 1.70
Cl -1.90 4.50 3.08
H -1.84 0.19 0.89
C -1.85 2.09 1.87
C -0.23 -0.66 -1.16
H -1.47 -0.70 -2.91
N 0.33 -1.77 -1.44
H -2.17 5.09 0.32
H 0.09 -0.06 -0.30
C 1.42 -2.18 -0.63
H -2.74 1.27 -2.50
C 1.50 -3.53 -0.28
C -1.88 1.26 0.75
C 3.53 -3.09 0.95
C 2.55 -3.97 0.52
H 2.60 -5.01 0.80
C -1.31 -0.15 -1.99
H 0.74 -4.20 -0.64
C 2.41 -1.29 -0.21
H -2.24 3.61 -1.66

Rotational constants (GHz): 0.746, 0.170, 0.146

## CSCOCOCCl, C4H9ClO2S

17
CSCOCOCCl C4H9ClO2S
H -0.78 -1.43 0.30
H 1.90 1.02 1.97
C 0.85 0.75 2.04
C 0.68 -1.01 -2.19
H 0.74 -1.83 -2.90
H -1.25 -0.72 1.89
S -1.05 -0.48 -2.18
C -0.99 0.85 -0.97
H 0.20 1.60 1.88
O 0.62 -0.27 1.13
C -0.75 -0.55 0.93
Cl 0.57 0.22 3.74
O -1.43 0.51 0.34
H -1.66 1.63 -1.30
H 0.03 1.23 -0.94
H 1.00 -1.35 -1.21
H 1.32 -0.19 -2.53

Rotational constants (GHz): 3.765, 0.579, 0.542

## CS(=O)(=O)C/C=C\CCO, C6H12O3S

22
CS(=O)(=O)C/C=C\CCO C6H12O3S
C 1.36 0.28 2.35
H -2.77 1.53 -2.37
H 2.22 -0.89 0.80
H 1.24 0.10 -0.88
H -2.70 -0.02 -1.50
H 0.39 -0.74 -2.19
O 1.26 1.40 1.50
H 0.37 1.49 1.15
C 0.28 -0.28 -1.20
H 2.27 0.42 2.93
C -2.18 0.64 -2.20
H -1.31 -1.62 -0.46
C 0.16 -1.49 1.00
O -1.00 1.77 -0.19
C -0.35 -1.19 -0.20
O 0.02 1.99 -2.45
C 1.47 -1.03 1.57
H 1.84 -1.81 2.25
H 0.52 0.24 3.05
H -1.97 0.14 -3.14
H -0.43 -2.14 1.63
S -0.67 1.20 -1.47

Rotational constants (GHz): 2.020, 0.751, 0.642